Isomers of C14H17N5O4S, calculated (gas phase, 298.15 K, ±1.4 kJ/mol)

isomer	ΔH relative to the lowest isomer listed (kJ/mol)
O=C(Nc1cnsc1Oc1cnno1)[C@@]12CCN[C@H]1CCCOC2	3
O=C(Nc1cnsc1Oc1cnno1)[C@@]12CCN[C@@H]1CCCOC2	0